**Calculated isomers (isolated molecules, 298.15 K, machine-learned potential, ±1.2 kJ/mol)**

**C11H20F3NO2SSi**

isomer: ΔH relative to the lowest isomer listed (kJ/mol)
C[Si](C)(COCC(F)(F)F)[C@H]1CCS[C@H](C(N)=O)C1: 0.0
C[Si](C)(COCC(F)(F)F)[C@H]1CCS[C@@H](C(N)=O)C1: 5.6

**C12H15NO3**

COC[C@H]1COC(=O)[C@@H]1c1ccc(N)cc1: 0.0
COC[C@H]1COC(=O)[C@H]1c1ccc(N)cc1: 4.3